## Calculated vibrations (gas phase, harmonic)

### CCc1ccc2nc(C(=O)O)[nH]c2c1, C10H10N2O2

Vibrational wavenumbers, cm⁻¹: 39, 65, 98, 128, 137, 215, 250, 269, 302, 340, 403, 410, 444, 525, 546, 570, 630, 645, 658, 677, 733, 762, 778, 794, 798, 835, 854, 869, 947, 973, 990, 1008, 1082, 1094, 1147, 1156, 1191, 1239, 1254, 1280, 1312, 1332, 1361, 1377, 1392, 1414, 1475, 1496, 1502, 1504, 1514, 1536, 1570, 1622, 1677, 1833, 3038, 3043, 3084, 3119, 3120, 3175, 3185, 3211, 3657, 3670
Zero-point energy: 5.167 eV
Entropy at 298.15 K (vibrations below 60 cm^-1 counted as 60): 451.1 J/(mol K)
Rotational constants (GHz): 2.269, 0.331, 0.297

### CCc1ccc2nc(CC)[nH]c2c1, C11H14N2

Vibrational wavenumbers, cm⁻¹: 20, 33, 78, 136, 154, 216, 224, 245, 293, 298, 376, 401, 422, 434, 469, 536, 592, 656, 666, 690, 762, 777, 792, 806, 835, 855, 864, 946, 965, 974, 994, 1042, 1080, 1092, 1096, 1115, 1143, 1166, 1210, 1247, 1277, 1296, 1306, 1314, 1351, 1362, 1393, 1411, 1422, 1449, 1488, 1490, 1496, 1500, 1503, 1511, 1513, 1533, 1593, 1630, 1679, 3028, 3035, 3040, 3057, 3061, 3080, 3115, 3117, 3135, 3145, 3170, 3174, 3206, 3676
Zero-point energy: 6.277 eV
Entropy at 298.15 K (vibrations below 60 cm^-1 counted as 60): 454.6 J/(mol K)
Rotational constants (GHz): 2.677, 0.386, 0.350

### CCc1ccc2nc(Cc3ccccc3)[nH]c2c1, C16H16N2

Vibrational wavenumbers, cm⁻¹: 16, 23, 36, 41, 84, 149, 167, 218, 242, 256, 287, 326, 345, 401, 410, 433, 460, 469, 485, 509, 585, 620, 628, 656, 677, 706, 718, 763, 777, 781, 794, 834, 835, 862, 863, 865, 930, 938, 952, 965, 990, 991, 1008, 1012, 1019, 1050, 1080, 1093, 1099, 1144, 1168, 1172, 1185, 1199, 1229, 1234, 1246, 1279, 1302, 1321, 1329, 1339, 1362, 1364, 1379, 1411, 1444, 1480, 1487, 1490, 1496, 1503, 1512, 1532, 1533, 1584, 1628, 1633, 1654, 1677, 3036, 3039, 3049, 3080, 3114, 3115, 3118, 3169, 3170, 3174, 3175, 3188, 3197, 3206, 3209, 3656
Zero-point energy: 7.715 eV
Entropy at 298.15 K (vibrations below 60 cm^-1 counted as 60): 518.0 J/(mol K)
Rotational constants (GHz): 0.999, 0.191, 0.175

### CCc1ccc2nc(Cl)[nH]c2c1, C9H9ClN2

Vibrational wavenumbers, cm⁻¹: 32, 74, 143, 183, 235, 243, 291, 344, 374, 410, 415, 453, 489, 547, 639, 656, 682, 761, 773, 792, 835, 842, 865, 946, 968, 981, 995, 1081, 1092, 1144, 1154, 1203, 1243, 1276, 1305, 1319, 1361, 1373, 1412, 1423, 1479, 1496, 1503, 1514, 1526, 1548, 1629, 1677, 3037, 3043, 3084, 3117, 3119, 3174, 3179, 3211, 3680
Zero-point energy: 4.486 eV
Entropy at 298.15 K (vibrations below 60 cm^-1 counted as 60): 421.1 J/(mol K)
Rotational constants (GHz): 2.703, 0.389, 0.352